## Conformers (calculated, isolated molecules, atoms numbered as in the SMILES, hydrogens last, machine-learned potential, ±0.004 eV)

### NC[C@@H](Cc1ccc(F)cc1)c1ccncc1

| conformer | shape | ΔE (eV) |
| --- | --- | --- |
| 1 | H18-N1-C2-C3 66°; N1-C2-C3-C4 176°; C2-C3-C4-C5 -173°; C3-C4-C5-C6 -94°; C2-C3-C12-C13 125° | 0.000 |
| 2 | H18-N1-C2-C3 -73°; N1-C2-C3-C4 -60°; C2-C3-C4-C5 -64°; C3-C4-C5-C6 99°; C2-C3-C12-C13 88° | 0.004 |
| 3 | H18-N1-C2-C3 58°; N1-C2-C3-C4 178°; C2-C3-C4-C5 -173°; C3-C4-C5-C6 81°; C2-C3-C12-C13 127° | 0.004 |
| 4 | H18-N1-C2-C3 -178°; N1-C2-C3-C4 59°; C2-C3-C4-C5 61°; C3-C4-C5-C6 91°; C2-C3-C12-C13 -38° | 0.011 |
| 5 | H18-N1-C2-C3 65°; N1-C2-C3-C4 171°; C2-C3-C4-C5 61°; C3-C4-C5-C6 89°; C2-C3-C12-C13 -42° | 0.041 |

### CSCOC(=O)c1cccc(NC(C)=O)c1

| conformer | shape | ΔE (eV) |
| --- | --- | --- |
| 1 | C1-S2-C3-O4 68°; S2-C3-O4-C5 87°; C3-O4-C5-O6 6°; O4-C5-C7-C8 -173°; C10-C11-N12-C13 -170° | 0.000 |
| 2 | C1-S2-C3-O4 -69°; S2-C3-O4-C5 -179°; C3-O4-C5-O6 1°; O4-C5-C7-C8 -1°; C10-C11-N12-C13 4° | 0.009 |
| 3 | C1-S2-C3-O4 -71°; S2-C3-O4-C5 174°; C3-O4-C5-O6 0°; O4-C5-C7-C8 176°; C10-C11-N12-C13 -5° | 0.022 |
| 4 | C1-S2-C3-O4 -76°; S2-C3-O4-C5 100°; C3-O4-C5-O6 1°; O4-C5-C7-C8 3°; C10-C11-N12-C13 179° | 0.040 |

### CC(C)(C)[C@@H]1C[C@@H](O)CO1

| conformer | shape | ΔE (eV) |
| --- | --- | --- |
| 1 | C1-C2-C5-C6 -59°; C6-C7-O8-H24 69° | 0.000 |
| 2 | C1-C2-C5-C6 -61°; C6-C7-O8-H24 170° | 0.028 |
| 3 | C1-C2-C5-C6 180°; C6-C7-O8-H24 -69° | 0.030 |
| 4 | C1-C2-C5-C6 177°; C6-C7-O8-H24 -171° | 0.064 |